Reaction thermochemistry, computed (gas phase, 298.15 K, from a machine-learned potential, ±0.02 eV)

reaction: reaction enthalpy (eV)
- C#CCC=NCBr + ClCl ⇌ C#CC(Cl)C=NCBr + Cl: -1.072